**Computed geometry (gas phase, Å, at the energy minimum)**

47
C15H30NP
H 2.3430 -1.9577 -1.2601
H -1.6041 -3.5819 0.1357
H 0.2139 2.3377 -0.3311
C 1.7979 0.1420 -1.4707
H -1.6761 -2.4571 1.4776
H -2.4428 0.3638 -2.1142
C -1.5567 -1.4732 -0.4757
C -0.1927 -1.1942 -1.0987
H 0.3839 -0.4051 -2.9975
H -1.1627 -0.0796 4.8545
H -0.4815 2.5476 3.8689
C -1.2172 -2.6334 0.5069
H 0.4851 1.7145 -4.0302
C 0.7728 -1.3420 0.0798
H -0.2036 -1.4974 4.4365
H 1.2714 2.4932 -2.6540
C 0.3305 -0.0214 -1.9745
H 2.5007 0.2720 -2.2923
H -0.2590 3.1213 -3.2649
H 0.6944 2.6887 2.5670
H -2.3034 -1.7723 -1.2098
H -1.6888 0.4423 -3.7087
H -2.3659 1.8997 -2.9778
C -0.7178 2.0495 -0.8224
C 1.4825 -0.2207 2.1579
C 0.3340 -2.6913 0.6340
C 0.3063 2.2082 -3.0734
H -1.9437 -0.6162 0.0715
H 0.3399 0.5678 0.6879
H 2.3778 0.3338 1.8450
H 0.6482 -2.8586 1.6635
C 2.1096 -1.1045 -0.6191
H 0.7473 -3.4971 0.0252
H -0.7786 1.7159 2.3330
C -0.0092 2.0086 3.0484
H 1.8855 1.0333 -0.8438
C -0.4706 1.2908 -2.1253
N 0.4751 -0.3371 1.1135
H -1.3223 1.4721 -0.1232
P 0.8864 0.5550 3.7297
H -1.2590 2.9725 -1.0372
H 2.9528 -0.9520 0.0535
H 0.0175 -2.0865 -1.6998
H -1.1530 -0.6767 3.1746
C -0.5524 -0.5312 4.0727
H 1.8280 -1.2197 2.4342
C -1.8232 0.9768 -2.7667

Structure: CP(C)CN[C@@]12CCC[C@H]1[C@@H](C(C)(C)C)CC2